Computed proton affinities (isolated molecules, 298.15 K, machine-learned potential, ±2 kJ/mol):

COC(=O)C1CCN(NC(C)=O)C1

ion formed	atom	proton affinity (kJ/mol)
COC(=O)C1CC[NH+](NC(C)=O)C1	N	967
COC(=O)C1CCN(NC(C)=[OH+])C1	O	957
COC(=[OH+])C1CCN(NC(C)=O)C1	O	932

COC(=O)C1CCN(O)C1

ion formed	atom	proton affinity (kJ/mol)
COC(=O)C1CC[NH+](O)C1	N	941
COC(=[OH+])C1CCN(O)C1	O	896
C[OH+]C(=O)C1CCN(O)C1	O	826

COC(=O)C1CCN(OC)C1

ion formed	atom	proton affinity (kJ/mol)
COC(=O)C1CC[NH+](OC)C1	N	950
COC(=[OH+])C1CCN(OC)C1	O	909

COC(=O)C1CCN(SC)C1

ion formed	atom	proton affinity (kJ/mol)
COC(=O)C1CC[NH+](SC)C1	N	953
COC(=O)C1CCN([SH+]C)C1	S	861

COC(=O)C1CCN(c2ccccc2)C1

ion formed	atom	proton affinity (kJ/mol)
COC(=O)C1CC[NH+](c2ccccc2)C1	N	969

COC(=O)C1CCNC1

ion formed	atom	proton affinity (kJ/mol)
COC(=O)C1CC[NH2+]C1	N	971

COC(=O)N1CCC(Br)C1

ion formed	atom	proton affinity (kJ/mol)
COC(=[OH+])N1CCC(Br)C1	O	882
C[OH+]C(=O)N1CCC(Br)C1	O	768

COC(=O)N1CCC(C#N)C1

ion formed	atom	proton affinity (kJ/mol)
COC(=[OH+])N1CCC(C#N)C1	O	866
COC(=O)N1CCC(C#[NH+])C1	N	796
C[OH+]C(=O)N1CCC(C#N)C1	O	753

COC(=O)N1CCC(C(=O)O)C1

ion formed	atom	proton affinity (kJ/mol)
COC(=[OH+])N1CCC(C(=O)O)C1	O	894
C[OH+]C(=O)N1CCC(C(=O)O)C1	O	831

COC(=O)N1CCC(C(C)=O)C1

ion formed	atom	proton affinity (kJ/mol)
COC(=[OH+])N1CCC(C(C)=O)C1	O	897

COC(=O)N1CCC(C(C)C)C1

ion formed	atom	proton affinity (kJ/mol)
COC(=[OH+])N1CCC(C(C)C)C1	O	902
C[OH+]C(=O)N1CCC(C(C)C)C1	O	781

COC(=O)N1CCC(C(N)=O)C1

ion formed	atom	proton affinity (kJ/mol)
COC(=[OH+])N1CCC(C(N)=O)C1	O	909
COC(=O)N1CCC(C(N)=[OH+])C1	O	908